Computed enthalpies of homolysis (isolated molecules, 298.15 K, some bonds left out, ±0.5 kcal/mol)

**CS(=O)CB(O)O**

| bond | radicals formed | enthalpy of homolysis (kcal/mol) |
| --- | --- | --- |
| B-O | CS(=O)C[B]O + [OH] | 151.4 |
| O-H | CS(=O)CB([O])O + [H] | 117.7 |
| C-B | [CH2]S(C)=O + O[B]O | 110.8 |
| C-H | [CH2]S(=O)CB(O)O + [H] | 101.7 |
| C-H | CS(=O)[CH]B(O)O + [H] | 95.3 |
| C-S | C[S]=O + [CH2]B(O)O | 57.0 |
| C-S | [CH3] + O=[S]CB(O)O | 56.6 |

**COC1CC(F)OC1=O**

| bond | radicals formed | enthalpy of homolysis (kcal/mol) |
| --- | --- | --- |
| C-F | COC1C[CH]OC1=O + [F] | 117.8 |
| C-H | COC1[CH]C(F)OC1=O + [H] | 102.7 |
| C-H | COC1C[C](F)OC1=O + [H] | 102.1 |
| C-H | [CH2]OC1CC(F)OC1=O + [H] | 98.2 |
| C-O | [CH3] + [O]C1CC(F)OC1=O | 86.4 |
| C-H | CO[C]1CC(F)OC1=O + [H] | 86.0 |
| C-O | C[O] + O=C1[CH]CC(F)O1 | 79.3 |

**COCC(O)S**

| bond | radicals formed | enthalpy of homolysis (kcal/mol) |
| --- | --- | --- |
| O-H | COCC([O])S + [H] | 105.4 |
| C-H | [CH2]OCC(O)S + [H] | 97.2 |
| C-H | CO[CH]C(O)S + [H] | 96.3 |
| C-H | COC[C](O)S + [H] | 92.4 |
| C-O | COC[CH]S + [OH] | 90.1 |
| S-H | COCC(O)[S] + [H] | 88.2 |
| C-O | C[O] + [CH2]C(O)S | 85.4 |
| C-O | [CH3] + [O]CC(O)S | 84.3 |
| C-C | [CH2]OC + O[CH]S | 81.3 |
| C-S | COC[CH]O + [SH] | 71.3 |

**CC(=O)C1CC(Cl)C1**

| bond | radicals formed | enthalpy of homolysis (kcal/mol) |
| --- | --- | --- |
| C-H | CC(=O)C1[CH]C(Cl)C1 + [H] | 100.4 |
| C-H | CC(=O)C1C[C](Cl)C1 + [H] | 97.5 |
| C-H | [CH2]C(=O)C1CC(Cl)C1 + [H] | 96.2 |
| C-H | CC(=O)[C]1CC(Cl)C1 + [H] | 91.8 |
| C-Cl | CC(=O)C1C[CH]C1 + [Cl] | 86.6 |
| C-C | [CH3] + O=[C]C1CC(Cl)C1 | 84.9 |
| C-C | C[C]=O + ClC1C[CH]C1 | 84.6 |

**OB(O)C1CCSCC1**

| bond | radicals formed | enthalpy of homolysis (kcal/mol) |
| --- | --- | --- |
| B-O | [OH] + O[B]C1CCSCC1 | 148.7 |
| O-H | [O]B(O)C1CCSCC1 + [H] | 113.2 |
| C-B | O[B]O + [CH]1CCSCC1 | 99.8 |
| C-H | OB(O)C1[CH]CSCC1 + [H] | 97.0 |
| C-H | OB(O)C1C[CH]SCC1 + [H] | 93.2 |
| C-H | OB(O)[C]1CCSCC1 + [H] | 90.7 |

**C=C(N)COC=CN**

| bond | radicals formed | enthalpy of homolysis (kcal/mol) |
| --- | --- | --- |
| C-H | [CH]=C(N)COC=CN + [H] | 114.3 |
| C-H | C=C(N)CO[C]=CN + [H] | 111.4 |
| C-H | C=C(N)COC=[C]N + [H] | 106.8 |
| C-N | C=[C]COC=CN + [NH2] | 105.0 |
| C-N | [CH]=COCC(=C)N + [NH2] | 101.7 |
| C-O | C=C(N)C[O] + [CH]=CN | 99.7 |
| C-C | C=[C]N + [CH2]OC=CN | 97.1 |
| N-H | C=C([NH])COC=CN + [H] | 90.4 |
| C-H | C=C(N)[CH]OC=CN + [H] | 85.8 |
| N-H | C=C(N)COC=C[NH] + [H] | 85.2 |
| C-O | [CH2]C(=C)N + NC=C[O] | 38.0 |

**COCCCC(=O)OC**

| bond | radicals formed | enthalpy of homolysis (kcal/mol) |
| --- | --- | --- |
| C-H | COC[CH]CC(=O)OC + [H] | 100.8 |
| C-O | COCCC[C]=O + C[O] | 100.3 |
| C-H | [CH2]OC(=O)CCCOC + [H] | 99.2 |
| C-H | [CH2]OCCCC(=O)OC + [H] | 96.1 |
| C-H | CO[CH]CCC(=O)OC + [H] | 95.4 |
| C-C | [CH2]CCOC + CO[C]=O | 94.7 |
| C-H | COCC[CH]C(=O)OC + [H] | 94.6 |
| C-O | COCCCC([O])=O + [CH3] | 87.5 |
| C-C | [CH2]COC + [CH2]C(=O)OC | 87.5 |
| C-C | [CH2]OC + [CH2]CC(=O)OC | 87.4 |
| C-O | C[O] + [CH2]CCC(=O)OC | 86.9 |
| C-O | [CH3] + COC(=O)CCC[O] | 83.4 |

**O=NOCC(=O)CBr**

| bond | radicals formed | enthalpy of homolysis (kcal/mol) |
| --- | --- | --- |
| C-H | O=NOCC(=O)[CH]Br + [H] | 92.0 |
| C-C | O=[C]CON=O + [CH2]Br | 82.2 |
| C-C | [CH2]ON=O + O=[C]CBr | 78.9 |
| C-Br | [CH2]C(=O)CON=O + [Br] | 62.1 |
| C-O | [O]N=O + [CH2]C(=O)CBr | 51.4 |
| N-O | [N]=O + [O]CC(=O)CBr | 40.7 |